Electron affinities of radicals, calculated (gas phase, 298.15 K, from a machine-learned potential, ±2 kJ/mol)

| radical | anion | electron affinity (kJ/mol) |
| --- | --- | --- |
| c1cc2c(cn1)[N]CC1CCCCC21 | c1cc2c(cn1)[N-]CC1CCCCC21 | 165 |